Conformers of NC(=O)[C@@H]1CC[C@H](Cc2ccccc2)CC1 (computed, isolated molecules, atoms numbered as in the SMILES, hydrogens last, ±0.004 eV)

conformer	shape	energy above the lowest (eV)
1	H17-N1-C2-O3 -167°; N1-C2-C4-C5 178°; C6-C7-C8-C9 63°; C7-C8-C9-C10 77°; C2 on C4 axial; C8 on C7 equatorial	0.000
2	H17-N1-C2-O3 178°; N1-C2-C4-C5 -121°; C6-C7-C8-C9 178°; C7-C8-C9-C10 -73°; C2 on C4 equatorial; C8 on C7 axial	0.001
3	H17-N1-C2-O3 -5°; N1-C2-C4-C5 -40°; C6-C7-C8-C9 -59°; C7-C8-C9-C10 92°; C2 on C4 axial; C8 on C7 equatorial	0.039
4	H17-N1-C2-O3 9°; N1-C2-C4-C5 -46°; C6-C7-C8-C9 -60°; C7-C8-C9-C10 -87°; C2 on C4 axial; C8 on C7 equatorial	0.039